Electron affinities of radicals (calculated, isolated molecules, 298.15 K, ±0.5 kcal/mol)

radical	anion	electron affinity (kcal/mol)
CCc1cc(C[NH])nc(NC(C)=O)c1	CCc1cc(C[NH-])nc(NC(C)=O)c1	25.9
CC1CCC(=O)[C](Cl)C1	CC1CCC(=O)[C-](Cl)C1	43.5
[NH]c1cccc(C(=O)OCC2CC2)c1	[NH-]c1cccc(C(=O)OCC2CC2)c1	43.9
C=CC=C(C=C)C(=O)[CH]C	C=CC=C(C=C)C(=O)[CH-]C	45.2
CC1C[CH]C(=O)C(Cl)C1	CC1C[CH-]C(=O)C(Cl)C1	45.7
[CH2]C(=O)Nc1cc(CC)cc(CN)n1	[CH2-]C(=O)Nc1cc(CC)cc(CN)n1	48.2
C=C(C)CC(=O)[CH]C(O)C1CC1	C=C(C)CC(=O)[CH-]C(O)C1CC1	55.2
COC(=O)[CH]SSCC(C)(C)C	COC(=O)[CH-]SSCC(C)(C)C	55.4
C=C(C)[CH]C(=O)CC(O)C1CC1	C=C(C)[CH-]C(=O)CC(O)C1CC1	56.2
C=C(C)CC(=O)CC([O])C1CC1	C=C(C)CC(=O)CC([O-])C1CC1	57.7
CCc1cc(CN)nc([N]C(C)=O)c1	CCc1cc(CN)nc([N-]C(C)=O)c1	68.6
[O]C(=O)c1cccc(Cl)n1	O=C([O-])c1cccc(Cl)n1	87.4